## Enthalpies of isomers, calculated (gas phase, 298.15 K, ±0.2 kcal/mol)

### C12H14FO2P

| isomer | relative enthalpy (kcal/mol) |
| --- | --- |
| CP(C)/C=C/C(=O)OCc1ccc(F)cc1 | 0.0 |
| CP(C)/C=C\C(=O)OCc1ccc(F)cc1 | 0.6 |

### C15H26OS

| isomer | relative enthalpy (kcal/mol) |
| --- | --- |
| C(CC[C@@H]1C[C@H]2CCCC[C@@H]2S1)COC1CC1 | 0.0 |
| C(CC[C@@H]1C[C@H]2CCCC[C@H]2S1)COC1CC1 | 0.4 |
| C(CC[C@@H]1C[C@@H]2CCCC[C@H]2S1)COC1CC1 | 0.5 |
| C(CC[C@@H]1C[C@@H]2CCCC[C@@H]2S1)COC1CC1 | 1.0 |

### C6H13BClNO2S

| isomer | relative enthalpy (kcal/mol) |
| --- | --- |
| CN(C)[C@H]1[C@@H](SB(O)O)C[C@@H]1Cl | 0.0 |
| CN(C)[C@@H]1[C@@H](Cl)C[C@H]1SB(O)O | 2.0 |
| CN(C)[C@@H]1[C@@H](SB(O)O)C[C@@H]1Cl | 2.6 |
| CN(C)[C@@H]1[C@H](Cl)C[C@@H]1SB(O)O | 5.3 |

### C13H15NO2

| isomer | relative enthalpy (kcal/mol) |
| --- | --- |
| C=CCCOC(=O)/C=C/c1ccc(N)cc1 | 0.0 |
| C=CCCOC(=O)/C=C\c1ccc(N)cc1 | 4.7 |

### C7H12N2O2

| isomer | relative enthalpy (kcal/mol) |
| --- | --- |
| C=C(N)CO/C=C\NC(C)=O | 0.0 |
| C=C(N)CO/C=C/NC(C)=O | 3.6 |

### C7H12OS

| isomer | relative enthalpy (kcal/mol) |
| --- | --- |
| CS[C@@H]1CCC[C@H]1C=O | 0.0 |
| CS[C@@H]1CCC[C@@H]1C=O | 1.0 |

### C6H6O4

| isomer | relative enthalpy (kcal/mol) |
| --- | --- |
| O=C1C[C@@H]([C@H]2CO2)C(=O)O1 | 0.0 |
| O=C1C[C@@H]([C@@H]2CO2)C(=O)O1 | 0.5 |

### C11H13Cl

| isomer | relative enthalpy (kcal/mol) |
| --- | --- |
| Cl[C@@H]1CC[C@H]1Cc1ccccc1 | 0.0 |
| Cl[C@@H]1CC[C@@H]1Cc1ccccc1 | 1.4 |